Computed bond dissociation enthalpies (isolated molecules, 298.15 K, from a machine-learned potential, ±0.02 eV)

CS(=O)(=O)C1CCN(N)C1:

bond	radicals formed	bond dissociation enthalpy (eV)
C-H	[CH2]S(=O)(=O)C1CCN(N)C1 + hydrogen atom, [H]	4.538
C-H	CS(=O)(=O)[C]1CCN(N)C1 + hydrogen atom, [H]	4.240
C-H	CS(=O)(=O)C1[CH]CN(N)C1 + hydrogen atom, [H]	4.201
C-H	CS(=O)(=O)C1C[CH]N(N)C1 + hydrogen atom, [H]	4.003
C-H	CS(=O)(=O)C1[CH]N(N)CC1 + hydrogen atom, [H]	3.948
N-H	CS(=O)(=O)C1CCN([NH])C1 + hydrogen atom, [H]	3.576
C-S	methyl radical, [CH3] + NN1CCC([S](=O)=O)C1	3.117
C-S	C[S](=O)=O + NN1C[CH]CC1	3.081
N-N	CS(=O)(=O)C1CC[N]C1 + amino radical, [NH2]	2.686

CCC(=O)NCC(C)C:

bond	radicals formed	bond dissociation enthalpy (eV)
N-H	CCC(=O)[N]CC(C)C + hydrogen atom, [H]	4.625
C-H	[CH2]C(C)CNC(=O)CC + hydrogen atom, [H]	4.417
C-H	[CH2]CC(=O)NCC(C)C + hydrogen atom, [H]	4.411
C-H	CCC(=O)NC[C](C)C + hydrogen atom, [H]	4.228
C-N	CC[C]=O + CC(C)C[NH]	4.165
C-N	CCC([NH])=O + [CH2]C(C)C	4.164
C-H	CCC(=O)N[CH]C(C)C + hydrogen atom, [H]	4.079
C-H	C[CH]C(=O)NCC(C)C + hydrogen atom, [H]	4.051
C-C	C[CH]CNC(=O)CC + methyl radical, [CH3]	3.883
C-C	ethyl radical, [CH2]C + CC(C)CN[C]=O	3.775
C-C	methyl radical, [CH3] + [CH2]C(=O)NCC(C)C	3.741
C-C	[CH2]NC(=O)CC + isopropyl radical, C[CH]C	3.563

O=C=NCC=O:

bond	radicals formed	bond dissociation enthalpy (eV)
C-H	O=[C]CN=C=O + hydrogen atom, [H]	3.927
C-N	[N]=C=O + [CH2]C=O	3.652
C-H	O=C=N[CH]C=O + hydrogen atom, [H]	3.556
C-C	[CH2]N=C=O + formyl radical, [CH]=O	3.346

CCc1[nH]ncc1C=O:

bond	radicals formed	bond dissociation enthalpy (eV)
C-H	CCc1[nH]n[c]c1C=O + hydrogen atom, [H]	5.083
C-C	ethyl radical, [CH2]C + O=Cc1[c][nH]nc1	4.891
C-C	CCc1[c]cn[nH]1 + formyl radical, [CH]=O	4.727
N-H	CCC1=C(C=O)C=N[N]1 + hydrogen atom, [H]	4.709
C-H	[CH2]Cc1[nH]ncc1C=O + hydrogen atom, [H]	4.420
C-H	CCc1[nH]ncc1[C]=O + hydrogen atom, [H]	3.929
C-H	C[CH]c1[nH]ncc1C=O + hydrogen atom, [H]	3.786
C-C	methyl radical, [CH3] + [CH2]c1[nH]ncc1C=O	3.384

OCC(CCc1ccccc1)C(F)(F)F:

bond	radicals formed	bond dissociation enthalpy (eV)
C-F	OCC(CCc1ccccc1)[C](F)F + fluorine atom, [F]	5.500
C-H	OCC(CCc1cc[c]cc1)C(F)(F)F + hydrogen atom, [H]	4.895
C-H	OCC(CCc1[c]cccc1)C(F)(F)F + hydrogen atom, [H]	4.889
C-H	OCC(CCc1c[c]ccc1)C(F)(F)F + hydrogen atom, [H]	4.850
O-H	[O]CC(CCc1ccccc1)C(F)(F)F + hydrogen atom, [H]	4.574
C-C	[CH2]CC(CO)C(F)(F)F + phenyl radical, [c]1ccccc1	4.456
C-C	OC[CH]CCc1ccccc1 + F[C](F)F	4.333
C-H	OC[C](CCc1ccccc1)C(F)(F)F + hydrogen atom, [H]	4.307
C-H	OCC([CH]Cc1ccccc1)C(F)(F)F + hydrogen atom, [H]	4.301
C-H	O[CH]C(CCc1ccccc1)C(F)(F)F + hydrogen atom, [H]	4.109
C-O	hydroxyl radical, [OH] + [CH2]C(CCc1ccccc1)C(F)(F)F	4.069
C-C	OC[CH]C(F)(F)F + [CH2]Cc1ccccc1	4.002
C-H	OCC(C[CH]c1ccccc1)C(F)(F)F + hydrogen atom, [H]	3.824
C-C	[CH2]O + FC(F)(F)[CH]CCc1ccccc1	3.766
C-C	[CH2]C(CO)C(F)(F)F + benzyl radical, [CH2]c1ccccc1	3.385

CC(C)(C)c1ncccc1Cl:

bond	radicals formed	bond dissociation enthalpy (eV)
C-H	CC(C)(C)c1ncc[c]c1Cl + hydrogen atom, [H]	4.919
C-H	CC(C)(C)c1nc[c]cc1Cl + hydrogen atom, [H]	4.917
C-H	CC(C)(C)c1n[c]ccc1Cl + hydrogen atom, [H]	4.643
C-H	[CH2]C(C)(C)c1ncccc1Cl + hydrogen atom, [H]	4.375
C-C	tert-butyl radical, C[C](C)C + Clc1[c]nccc1	4.055
C-Cl	CC(C)(C)c1[c]cccn1 + chlorine atom, [Cl]	3.962
C-C	methyl radical, [CH3] + C[C](C)c1ncccc1Cl	3.323